A distorted molecule: computed positions (Å) and forces (eV/Å, ±0.009); atoms in the order of the SMILES, hydrogens last

S/C=C(/c1ccncc1)C1CC1:

Energy above the relaxed shape: 0.616 eV

23
positions, forces
S -0.273 -3.452 -1.141 -0.021 0.960 1.246
C 0.021 -1.698 -1.260 -0.236 -2.040 -2.083
C 0.090 -0.770 -0.337 -0.057 -0.762 2.665
C 0.427 0.592 -0.701 0.789 -0.500 3.959
C 0.006 1.193 -1.821 -2.082 -1.907 -2.842
C 0.347 2.454 -2.101 0.400 2.868 -0.930
N 1.047 3.275 -1.298 0.161 -0.989 0.064
C 1.446 2.683 -0.173 0.729 0.670 2.285
C 1.127 1.366 0.255 0.384 1.435 -2.022
C -0.050 -1.187 1.155 0.490 0.875 -1.439
C -0.862 -0.308 2.048 0.497 0.071 2.008
C -1.374 -1.640 1.676 -1.196 -1.033 -0.916
H -0.471 -3.430 0.222 0.111 -0.204 -0.929
H 0.177 -1.458 -2.310 0.013 0.128 0.160
H -0.659 0.627 -2.542 0.948 0.742 0.874
H 0.046 2.910 -3.033 -0.181 -0.013 -0.090
H 2.040 3.355 0.536 -0.836 -1.030 -1.029
H 1.512 1.010 1.195 -0.150 -0.207 0.005
H 0.807 -1.663 1.620 0.057 0.098 -0.256
H -0.525 -0.224 3.112 -0.320 0.207 -1.195
H -1.345 0.550 1.631 -0.052 0.298 -0.116
H -1.372 -2.454 2.385 0.028 0.129 0.209
H -2.207 -1.718 0.959 0.521 0.207 0.372

Bond to hydrogen, length, relaxed length, force on H away from its neighbour:
S1–H13 1.377 1.337 -0.938
C2–H14 1.088 1.082 -0.124
C5–H15 1.132 1.081 -1.484
C6–H16 1.080 1.083 0.123
C8–H17 1.143 1.083 -1.678
C9–H18 1.076 1.080 0.019
C10–H19 1.085 1.084 -0.108
C11–H20 1.119 1.080 -1.217
C11–H21 1.069 1.080 0.308
C12–H22 1.079 1.080 0.040
C12–H23 1.102 1.080 -0.651